# Computed proton affinities (isolated molecules, 298.15 K, machine-learned potential, ±0.5 kcal/mol)

## C=C(C)C(O)C(C)O

ion formed	atom	proton affinity (kcal/mol)
C=C(C)C([OH2+])C(C)O	O	199.1
C=C(C)C(O)C(C)[OH2+]	O	198.0

## C=CC(O)C(C)O

ion formed	atom	proton affinity (kcal/mol)
C=CC([OH2+])C(C)O	O	198.1
C=CC(O)C(C)[OH2+]	O	197.8

## C=CCC(O)C(C)O

ion formed	atom	proton affinity (kcal/mol)
C=CCC([OH2+])C(C)O	O	201.7
C=CCC(O)C(C)[OH2+]	O	199.2

## CC#CC(O)C(C)O

ion formed	atom	proton affinity (kcal/mol)
CC#CC(O)C(C)[OH2+]	O	198.4
CC#CC([OH2+])C(C)O	O	197.6

## CC#CC(O)C(O)CO

ion formed	atom	proton affinity (kcal/mol)
CC#CC(O)C(O)C[OH2+]	O	205.7
CC#CC([OH2+])C(O)CO	O	205.0
CC#CC(O)C([OH2+])CO	O	201.2

## CC(=O)OC(O)C(C)O

ion formed	atom	proton affinity (kcal/mol)
CC(=[OH+])OC(O)C(C)O	O	204.8
CC(=O)[OH+]C(O)C(C)O	O	185.8

## CC(=O)OCC(O)CO

ion formed	atom	proton affinity (kcal/mol)
CC(=[OH+])OCC(O)CO	O	207.8
CC(=O)[OH+]CC(O)CO	O	191.2

## CC(C)C(O)C(C)O

ion formed	atom	proton affinity (kcal/mol)
CC(C)C([OH2+])C(C)O	O	200.4
CC(C)C(O)C(C)[OH2+]	O	199.9